**Tautomers, computed (gas phase, 298.15 K, ±1.9 kJ/mol)**

| tautomer A | tautomer B | ΔH (A to B) (kJ/mol) | ΔG (A to B) (kJ/mol) |
| --- | --- | --- | --- |
| CS(=O)C1=CC=CCC1=O | CS(=O)C1C=CC=CC1=O | 6 | 7 |
| CS(=O)c1ccccc1O | CS(=O)C1C=CC=CC1=O | 96 | 92 |
| C[Si](C)(C)c1ccccc1O | C[Si](C)(C)C1C=CC=CC1=O | 59 | 59 |
| C[Si](C)(C)C1=CC=CCC1=O | C[Si](C)(C)C1C=CC=CC1=O | -12 | -9 |
| N#Cc1ccccc1O | N#CC1C=CC=CC1=O | 113 | 110 |
| N#CC1=CC=CCC1=O | N#CC1C=CC=CC1=O | 22 | 23 |